Computed enthalpies of homolysis (gas phase, 298.15 K, ±1.9 kJ/mol):

OCc1nc(Br)co1

bond: radicals formed; enthalpy of homolysis (kJ/mol)
C-O: [OH] (hydroxyl radical) + [CH2]c1nc(Br)co1; 336
C-H: O[CH]c1nc(Br)co1 + [H] (hydrogen atom); 339
C-Br: OCc1n[c]co1 + [Br] (bromine atom); 357
O-H: [O]Cc1nc(Br)co1 + [H] (hydrogen atom); 451
C-C: [CH2]O + Brc1co[c]n1; 456
C-H: OCc1nc(Br)[c]o1 + [H] (hydrogen atom); 516

OCc1nc(Cl)co1

C-O: [OH] (hydroxyl radical) + [CH2]c1nc(Cl)co1; 336
C-H: O[CH]c1nc(Cl)co1 + [H] (hydrogen atom); 339
C-Cl: OCc1n[c]co1 + [Cl] (chlorine atom); 420
O-H: [O]Cc1nc(Cl)co1 + [H] (hydrogen atom); 450
C-C: [CH2]O + Clc1co[c]n1; 456
C-H: OCc1nc(Cl)[c]o1 + [H] (hydrogen atom); 516

OCc1nc(O)co1

C-O: [OH] (hydroxyl radical) + [CH2]c1nc(O)co1; 329
C-H: O[CH]c1nc(O)co1 + [H] (hydrogen atom); 337
O-H: [O]c1coc(CO)n1 + [H] (hydrogen atom); 343
O-H: [O]Cc1nc(O)co1 + [H] (hydrogen atom); 450
C-C: [CH2]O + Oc1co[c]n1; 453
C-O: OCc1n[c]co1 + [OH] (hydroxyl radical); 493
C-H: OCc1nc(O)[c]o1 + [H] (hydrogen atom); 518

OCc1ncco1

C-O: [OH] (hydroxyl radical) + [CH2]c1ncco1; 340
C-H: O[CH]c1ncco1 + [H] (hydrogen atom); 342
O-H: [O]Cc1ncco1 + [H] (hydrogen atom); 451
C-C: [CH2]O + [c]1ncco1; 454
C-H: OCc1n[c]co1 + [H] (hydrogen atom); 500
C-H: OCc1nc[c]o1 + [H] (hydrogen atom); 509

Oc1coc(C(F)(F)F)n1

O-H: [O]c1coc(C(F)(F)F)n1 + [H] (hydrogen atom); 358
C-C: Oc1co[c]n1 + F[C](F)F; 464
C-F: Oc1coc([C](F)F)n1 + [F] (fluorine atom); 487
C-O: [OH] (hydroxyl radical) + FC(F)(F)c1n[c]co1; 495
C-H: Oc1[c]oc(C(F)(F)F)n1 + [H] (hydrogen atom); 519

Oc1coc(C2CC2)n1

O-H: [O]c1coc(C2CC2)n1 + [H] (hydrogen atom); 339
C-H: Oc1coc([C]2CC2)n1 + [H] (hydrogen atom); 413
C-H: Oc1coc(C2[CH]C2)n1 + [H] (hydrogen atom); 456
C-O: [OH] (hydroxyl radical) + [c]1coc(C2CC2)n1; 492
C-C: Oc1co[c]n1 + [CH]1CC1; 515
C-H: Oc1[c]oc(C2CC2)n1 + [H] (hydrogen atom); 516

Oc1coc(Cc2ccccc2)n1

C-H: Oc1coc([CH]c2ccccc2)n1 + [H] (hydrogen atom); 329
O-H: [O]c1coc(Cc2ccccc2)n1 + [H] (hydrogen atom); 342
C-C: [CH2]c1nc(O)co1 + [c]1ccccc1 (phenyl radical); 369
C-C: Oc1co[c]n1 + [CH2]c1ccccc1 (benzyl radical); 419
C-H: Oc1coc(Cc2c[c]ccc2)n1 + [H] (hydrogen atom); 471
C-H: Oc1coc(Cc2[c]cccc2)n1 + [H] (hydrogen atom); 472
C-H: Oc1coc(Cc2cc[c]cc2)n1 + [H] (hydrogen atom); 473
C-O: [OH] (hydroxyl radical) + [c]1coc(Cc2ccccc2)n1; 492
C-H: Oc1[c]oc(Cc2ccccc2)n1 + [H] (hydrogen atom); 512

Oc1coc(O)n1

O-H: [O]c1nc(O)co1 + [H] (hydrogen atom); 297
O-H: [O]c1coc(O)n1 + [H] (hydrogen atom); 331
C-O: [OH] (hydroxyl radical) + Oc1n[c]co1; 493
C-H: Oc1[c]oc(O)n1 + [H] (hydrogen atom); 499
C-O: Oc1co[c]n1 + [OH] (hydroxyl radical); 510